**Calculated geometry (isolated molecules, Å, at the energy minimum)**

26
C11H9N3O3
H -4.353 1.841 -3.431
C -1.381 1.276 -1.044
C 2.409 -2.239 2.258
H 0.642 -2.859 1.226
C -1.863 -1.064 -1.394
H -2.468 -1.820 -1.873
C 2.934 -0.097 2.042
C 1.095 -0.757 0.928
C -0.812 -1.405 -0.567
H 2.621 -3.209 2.685
H -0.596 -2.453 -0.414
N 1.933 0.239 1.264
C -2.157 0.281 -1.635
O 5.042 0.805 2.296
H -1.586 2.321 -1.217
C -0.025 -0.418 0.039
N 3.265 -1.256 2.567
H -2.661 2.354 -3.247
O -3.205 0.514 -2.457
H 0.282 1.686 0.245
H -3.772 2.419 -1.854
O 3.324 2.071 2.729
C -0.324 0.920 -0.216
C 1.311 -2.042 1.441
C -3.504 1.867 -2.756
N 3.848 1.025 2.386

Structure: COc1ccc(-c2ccnc([N+](=O)[O-])n2)cc1

22
C6H9NO5S
O -2.405 2.543 -0.980
C 0.211 -2.032 1.716
O 1.106 1.180 -0.520
H 0.048 2.751 0.360
H -0.463 -0.014 -2.407
C -1.278 0.702 -2.460
C -0.177 -2.751 0.503
H 0.392 2.865 -1.402
H 0.135 -2.705 2.570
N -0.458 -3.312 -0.468
H -2.217 0.189 -2.652
H 1.903 -0.971 2.524
C 0.138 2.206 -0.578
H -1.102 1.468 -3.210
C 1.194 0.575 0.685
O 0.851 1.045 1.730
O -1.642 0.421 0.087
O 1.739 -0.620 0.487
C 1.634 -1.501 1.614
S -1.470 1.464 -0.883
H 2.344 -2.296 1.412
H -0.484 -1.207 1.870

Structure: CS(=O)(=O)COC(=O)OCCC#N

50
C17H26N6O
C 2.908 -2.058 -1.264
H -0.646 1.264 -0.987
H 0.165 4.050 -0.857
H 3.941 -0.717 0.080
H -1.377 1.936 1.509
H 2.130 -3.983 -0.670
C -3.780 -1.025 -0.012
H 1.560 1.769 -2.000
C -5.078 0.271 -1.864
H 3.396 2.336 -0.370
C 2.340 2.427 -0.099
C 2.330 -3.010 -0.217
H 0.272 -2.379 -0.335
C 1.346 -1.080 0.991
H 3.533 0.006 -1.472
C 1.967 1.184 0.707
H -3.631 -2.472 1.415
H -5.585 0.834 -2.633
H 0.112 -0.561 2.696
C 1.056 -2.457 0.424
C 0.205 -0.282 1.649
H 2.772 1.045 1.439
N 0.184 3.126 -1.270
H 3.077 -3.175 0.565
C 3.164 -0.663 -0.691
H -0.182 3.188 1.323
O -1.573 -2.264 2.504
H -1.476 -0.031 0.288
N -5.751 -0.757 -1.300
H 0.687 -3.129 1.200
N -3.129 -1.722 0.969
H 2.092 3.431 -1.973
H 1.128 -0.045 -0.854
N -1.098 -0.557 1.064
H 2.201 -1.972 -2.096
C -5.098 -1.404 -0.372
H -5.589 -2.238 0.117
N -3.185 -0.011 -0.621
C 1.560 2.677 -1.392
C 1.889 -0.129 -0.066
N -3.855 0.657 -1.571
C 0.641 1.219 1.519
H 3.830 -2.472 -1.677
H 2.269 3.314 0.538
H -1.719 2.596 -0.674
C -0.698 2.248 -0.516
H 2.128 -1.188 1.755
C -0.440 2.176 0.999
H 0.872 1.560 2.529
C -1.865 -1.533 1.574

Structure: O=C(Nc1cncnn1)N[C@H]1[C@H]2CCCC[C@@H]2[C@H]2CCNCC[C@H]21

50
C17H26N6O
C -0.152 -0.893 5.281
C 1.599 -1.164 3.368
C -2.644 -0.528 -1.491
H 2.801 1.697 -1.182
H -0.700 1.583 0.113
O 3.517 -1.320 0.357
C -2.048 -2.913 -0.836
H 3.479 -1.556 2.689
N 1.093 -1.236 5.683
H -2.292 -3.963 -0.998
H 1.952 -1.013 -1.445
C -1.293 -0.284 -0.815
H 0.530 -0.714 1.151
H -0.903 -0.771 6.047
H -1.143 1.724 -2.889
H 0.914 4.571 -2.203
H 2.307 3.921 -0.655
C -0.535 -2.692 -1.006
H -0.264 -1.141 -2.476
H -0.147 -3.359 -1.779
H 0.908 0.951 -2.340
H -3.898 -2.281 -1.767
H -2.370 2.144 -1.699
N -0.544 -0.690 4.043
C -1.292 2.098 -1.872
C 0.837 0.867 -1.252
N 0.354 -0.830 3.056
H -1.083 3.955 -0.824
N 2.548 -1.314 2.393
H -1.415 -0.535 0.244
H 2.039 1.567 0.393
H -2.500 -2.240 -2.816
C -0.242 -1.241 -1.385
H -2.710 0.034 -2.423
H -2.345 -2.681 0.189
H 0.807 3.523 0.168
N 0.689 3.624 -1.935
H -3.450 -0.169 -0.849
C 1.078 -0.618 -0.932
C 1.855 1.825 -0.653
H 2.983 -1.645 4.983
C 1.420 3.289 -0.713
C 1.966 -1.370 4.722
C -2.838 -2.029 -1.798
C -0.646 1.131 -0.883
H -0.017 -2.947 -0.080
H -1.221 4.113 -2.576
C 2.488 -1.157 0.987
C -0.760 3.522 -1.784
N 1.284 -0.848 0.487

Structure: O=C(Nc1cncnn1)N[C@H]1[C@H]2CCCC[C@@H]2[C@@H]2CCNCC[C@H]21